Relaxed molecules, computed positions (Å). Atoms in no particular order

atom x y z
H1 -2.498 1.175 0.195
C2 -3.039 -1.635 0.543
H3 3.896 2.667 1.530
C4 3.787 0.895 0.321
C5 1.870 2.172 1.036
C6 -2.555 -1.077 -0.757
F7 -3.315 -2.934 -1.964
C8 3.242 1.978 1.011
H9 0.904 -0.466 -0.838
H10 1.468 3.022 1.574
H11 -2.320 -2.224 1.101
C12 -0.443 1.577 0.467
H13 -4.979 -0.824 0.473
C14 -2.216 -2.171 -1.751
C15 -4.261 -1.418 1.021
H16 -1.402 -2.811 -1.413
H17 -3.319 -0.440 -1.214
N18 5.163 0.654 0.340
C19 0.988 1.301 0.385
C20 2.919 0.021 -0.338
F21 -1.867 -1.623 -2.937
C22 1.548 0.220 -0.309
H23 3.326 -0.823 -0.879
H24 5.722 1.477 0.490
H25 -4.576 -1.834 1.967
H26 5.499 0.128 -0.450
C27 -1.479 0.840 0.049
H28 -0.721 2.509 0.941
O29 -1.341 -0.359 -0.590

Bonds of each atom but hydrogen, with their lengths:
C2: C6 1.495, H11 1.084, C15 1.330
C4: C8 1.395, N18 1.397, C20 1.397
C5: C8 1.386, H10 1.083, C19 1.400
C6: C2 1.495, C14 1.517, H17 1.095, O29 1.420
F7: C14 1.355
C8: H3 1.082, C4 1.395, C5 1.386
C12: C19 1.460, C27 1.338, H28 1.082
C14: C6 1.517, F7 1.355, H16 1.089, F21 1.352
C15: C2 1.330, H13 1.081, H25 1.080
N18: C4 1.397, H24 1.006, H26 1.007
C19: C5 1.400, C12 1.460, C22 1.401
C20: C4 1.397, C22 1.386, H23 1.082
F21: C14 1.352
C22: H9 1.079, C19 1.401, C20 1.386
C27: H1 1.083, C12 1.338, O29 1.366
O29: C6 1.420, C27 1.366

Double bonds: C2=C15, C12=C27
Aromatic bonds: C4:C8, C4:C20, C5:C8, C5:C19, C19:C22, C20:C22

SMILES: C=C[C@@H](O/C=C\c1ccc(N)cc1)C(F)F

Atoms in the order of the SMILES: C15, C2, C6, O29, C27, C12, C19, C5, C8, C4, N18, C20, C22, C14, F7, F21

atom x y z
O1 3.881 0.349 -1.281
H2 -0.544 0.517 -0.602
C3 1.573 0.531 -0.079
C4 -1.788 0.257 1.837
O5 2.345 0.252 1.029
H6 4.165 -1.329 -3.192
H7 2.413 -1.256 -3.519
C8 -4.240 0.256 1.252
H9 -4.400 -0.707 1.730
C10 0.120 0.453 0.250
H11 3.252 0.468 0.787
H12 -2.610 -0.402 -0.010
C13 -2.818 0.371 0.733
H14 -4.444 1.025 1.993
H15 -2.662 1.325 0.226
O16 -2.115 0.112 2.999
C17 3.019 -0.405 -1.666
H18 -4.950 0.361 0.434
H19 1.828 1.505 -0.503
H20 3.029 -2.411 -2.348
C21 -0.347 0.324 1.494
C22 3.175 -1.415 -2.759
O23 1.784 -0.439 -1.134
H24 0.334 0.257 2.331

Bonds of each atom but hydrogen, with their lengths:
O1: C17 1.208
C3: O5 1.379, C10 1.492, H19 1.092, O23 1.449
C4: C13 1.514, O16 1.216, C21 1.483
O5: C3 1.379, H11 0.963
C8: H9 1.087, C13 1.518, H14 1.087, H18 1.088
C10: H2 1.082, C3 1.492, C21 1.335
C13: C4 1.514, C8 1.518, H12 1.092, H15 1.092
O16: C4 1.216
C17: O1 1.208, C22 1.496, O23 1.345
C21: C4 1.483, C10 1.335, H24 1.081
C22: H6 1.084, H7 1.088, C17 1.496, H20 1.087
O23: C3 1.449, C17 1.345

Double bonds: O1=C17, C4=O16, C10=C21

SMILES: CCC(=O)/C=C/[C@@H](O)OC(C)=O

Atoms in the order of the SMILES: C8, C13, C4, O16, C21, C10, C3, O5, O23, C17, C22, O1